Calculated acidities (gas phase, 298.15 K, ±0.5 kcal/mol):

CC(=O)COC(=O)C(O)C(F)(F)F:

{"ion_formed": "CC(=O)[CH-]OC(=O)C(O)C(F)(F)F", "atom": "C", "deprotonation_enthalpy_kcal_per_mol": 345.7}
{"ion_formed": "CC(=O)COC(=O)C([O-])C(F)(F)F", "atom": "O", "deprotonation_enthalpy_kcal_per_mol": 345.8}
{"ion_formed": "CC(=O)COC(=O)[C-](O)C(F)(F)F", "atom": "C", "deprotonation_enthalpy_kcal_per_mol": 348.3}
{"ion_formed": "[CH2-]C(=O)COC(=O)C(O)C(F)(F)F", "atom": "C", "deprotonation_enthalpy_kcal_per_mol": 350.7}

CC(C)(F)CC#N:

{"ion_formed": "CC(C)(F)[CH-]C#N", "atom": "C", "deprotonation_enthalpy_kcal_per_mol": 362.2}